Enthalpies of isomers, computed (isolated molecules, 298.15 K)

C6H12N2O3 (±0.2 kcal/mol):

isomer	relative enthalpy (kcal/mol)
CO[C@@H]1CCN[C@H]([N+](=O)[O-])C1	0.0
CO[C@@H]1CCN[C@@H]([N+](=O)[O-])C1	0.7

C12H14BN5O4S2 (±0.3 kcal/mol):

isomer	relative enthalpy (kcal/mol)
NC(=O)[C@@]1(B(O)O)CC[C@@H](C=O)[C@@H]1CSc1ncnc2nnsc12	0.0
NC(=O)[C@@]1(B(O)O)CC[C@@H](C=O)[C@H]1CSc1ncnc2nnsc12	9.1
NC(=O)[C@@]1(B(O)O)CC[C@H](C=O)[C@H]1CSc1ncnc2nnsc12	9.6
NC(=O)[C@@]1(B(O)O)CC[C@H](C=O)[C@@H]1CSc1ncnc2nnsc12	11.9

C9H12N2O2 (±0.2 kcal/mol):

isomer	relative enthalpy (kcal/mol)
CC(=O)N[C@H]1C=C[C@@H](C(N)=O)C=C1	0.0
CC(=O)N[C@H]1C=C[C@H](C(N)=O)C=C1	2.1

C6H13N3O4S2 (±0.2 kcal/mol):

isomer	relative enthalpy (kcal/mol)
CN(C)[C@@H]1S[C@@](C=O)(S(N)(=O)=O)[C@H]1NO	0.0
CN(C)[C@@H]1S[C@](C=O)(S(N)(=O)=O)[C@H]1NO	4.4
CN(C)[C@@H]1S[C@@](C=O)(S(N)(=O)=O)[C@@H]1NO	4.9
CN(C)[C@@H]1S[C@](C=O)(S(N)(=O)=O)[C@@H]1NO	5.8

C6H9ClO (±0.4 kcal/mol):

isomer	relative enthalpy (kcal/mol)
C=C[C@@H](Cl)O/C=C\C	0.0
C=C(C)CO/C=C\Cl	2.2
C=CO[C@@H](C=C)CCl	2.3
C=COC/C=C/CCl	2.6
C=CCO/C=C/CCl	3.2
ClCO/C=C\C1CC1	8.4

C4H7BrOS (±0.17 kcal/mol):

isomer	relative enthalpy (kcal/mol)
SC[C@@H](Br)[C@@H]1CO1	0.0
SC[C@@H](Br)[C@H]1CO1	1.0

C3H10BNO3S (±0.19 kcal/mol):

isomer	relative enthalpy (kcal/mol)
C[S@@](=O)C[C@@H](N)B(O)O	0.0
C[S@@](=O)C[C@H](N)B(O)O	0.4

C8H9NO4 (±0.2 kcal/mol):

isomer	relative enthalpy (kcal/mol)
C=C[C@@H]1C(=O)NC(=O)[C@H]1C(=O)OC	0.0
C=C[C@@H]1C(=O)NC(=O)[C@@H]1C(=O)OC	1.5